Computed electron affinities of radicals (gas phase, 298.15 K, machine-learned potential, ±1.9 kJ/mol):

| radical | anion | electron affinity (kJ/mol) |
| --- | --- | --- |
| [NH]CC1CC(S)CO1 | [NH-]CC1CC(S)CO1 | 107.4 |
| NCC1CC([S])CO1 | NCC1CC([S-])CO1 | 230.1 |
| [NH]CC1CC([N+](=O)[O-])CO1 | [NH-]CC1CC([N+](=O)[O-])CO1 | 141.9 |